Geometry and vibrations (calculated, isolated molecules, Å, at the energy minimum)

CC(=O)CCC(O)(O)OC(F)(F)F, C6H9F3O4

22
C6H9F3O4
C -0.7314 -2.4378 -1.9596
H 0.0442 2.8956 1.8044
H -1.2695 -2.0711 0.6293
O 1.2542 0.6717 0.8737
H -2.0156 0.3344 0.9015
C -0.7980 -1.1416 -1.2034
C -0.6497 -1.2364 0.2937
F 3.3985 0.9112 0.8344
F 2.1994 2.7008 0.8700
O -0.9585 -0.0849 -1.7863
H -0.9454 -0.2565 2.1618
C -0.9984 0.0026 1.1060
C -0.1066 1.2244 0.9244
H 0.3815 -1.5395 0.4869
C 2.2518 1.4408 0.4226
O -0.2415 2.0080 2.0422
H -0.5908 1.3844 -0.9127
F 2.3000 1.5009 -0.9096
H 0.1386 -3.0128 -1.6443
H -0.6911 -2.2453 -3.0263
O -0.3574 1.9858 -0.1813
H -1.6142 -3.0344 -1.7274

Harmonic vibrations (cm^-1): 24, 49, 59, 98, 108, 160, 190, 216, 232, 309, 336, 347, 369, 392, 451, 488, 508, 534, 573, 603, 645, 664, 705, 717, 771, 804, 831, 916, 954, 990, 1004, 1048, 1098, 1142, 1171, 1205, 1222, 1229, 1254, 1293, 1317, 1386, 1394, 1422, 1423, 1451, 1473, 1480, 1487, 1527, 1760, 3044, 3050, 3074, 3088, 3120, 3129, 3170, 3543, 3816
Zero-point energy: 101.3 kcal/mol
Entropy at 298.15 K (vibrations below 60 cm^-1 counted as 60): 478.5 J/(mol K)
Rotational constants (GHz): 1.210, 0.556, 0.476

CC(=O)CCC(O)(O)[N+](=O)[O-], C5H9NO5

20
C5H9NO5
H 1.4762 -0.9595 -0.3543
C -0.2277 0.7045 -0.7682
O 1.1124 -1.3029 -1.1914
O 0.4766 0.6019 -3.3971
O -1.1802 -1.4076 -1.1906
H -0.6277 0.1299 3.4225
H 0.2871 1.6175 3.2525
C 0.3286 0.5387 3.0976
H -1.0076 1.5657 1.0414
C -0.0660 -0.6469 -1.4400
H 0.6875 1.2731 -0.9132
C -0.5917 0.6128 0.7099
N -0.0032 -0.4347 -2.9811
H -1.1230 -2.1851 -1.7601
H 1.1392 0.1168 3.6822
O -0.4031 -1.3635 -3.6628
H -1.0261 1.2301 -1.2879
H -1.3808 -0.1272 0.8656
O 1.5859 -0.2240 1.2365
C 0.5436 0.2604 1.6385

Harmonic vibrations (cm^-1): 23, 52, 62, 116, 162, 188, 227, 262, 303, 331, 383, 425, 440, 465, 496, 570, 618, 648, 725, 754, 790, 838, 886, 919, 948, 1007, 1038, 1083, 1159, 1185, 1218, 1263, 1306, 1364, 1392, 1395, 1413, 1419, 1455, 1472, 1480, 1486, 1518, 1623, 1759, 3045, 3050, 3083, 3093, 3118, 3143, 3170, 3534, 3769
Zero-point energy: 96.7 kcal/mol
Entropy at 298.15 K (vibrations below 60 cm^-1 counted as 60): 444.5 J/(mol K)
Rotational constants (GHz): 2.636, 0.593, 0.592